Bird cut from different solids and heated, 1.5 ps at each temperature, computed:

| cut from | atoms | 300 K | 700 K | 1100 K | 1600 K | 2200 K |
| --- | --- | --- | --- | --- | --- | --- |
| copper | Cu40 | loses its shape without heat | loses its shape without heat | loses its shape without heat | loses its shape without heat | loses its shape without heat |
| potassium bromide | K19Br19 | holds its shape | bends but holds | rearranges | rearranges | loses its order |
| silicon carbide | C11H28Si13 | holds its shape | holds its shape | holds its shape | holds its shape | holds its shape |
| silicon carbide | C16H42Si19 | holds its shape | holds its shape | holds its shape | holds its shape | holds its shape |
| silicon carbide | C11H26Si12 | holds its shape | holds its shape | holds its shape | holds its shape | holds its shape |
| diamond | C31H32 | holds its shape | holds its shape | holds its shape | holds its shape | holds its shape |
| copper | Cu40 | loses its shape without heat | loses its shape without heat | loses its shape without heat | loses its shape without heat | loses its shape without heat |
| copper | Cu36 | loses its shape without heat | loses its shape without heat | loses its shape without heat | loses its shape without heat | loses its shape without heat |
| calcium oxide | Ca20O20 | bends but holds | bends but holds | bends but holds | bends but holds | rearranges |
| germanium | Ge27H32 | bends but holds | holds its shape | holds its shape | bends but holds | bends but holds |
| gold | Au36 | loses its shape without heat | loses its shape without heat | loses its shape without heat | loses its shape without heat | loses its shape without heat |
| silver | Ag36 | loses its shape without heat | loses its shape without heat | loses its shape without heat | loses its shape without heat | loses its shape without heat |
| silicon | H40Si31 | holds its shape | holds its shape | holds its shape | holds its shape | holds its shape |
| germanium | Ge26H36 | bends but holds | bends but holds | bends but holds | holds its shape | holds its shape |
| magnesium oxide | Mg16O16 | bends but holds | bends but holds | rearranges | rearranges | loses its order and draws into a ball |
| silicon carbide | C13H36Si12 | holds its shape | holds its shape | holds its shape | holds its shape | holds its shape |
| gallium nitride | Ga13N13 | bends but holds | loses a piece | loses a piece | loses a piece | loses its order and sheds a piece |
| lithium fluoride | Li18F18 | loses its shape without heat | loses its shape without heat | loses its shape without heat | loses its shape without heat | loses its shape without heat |
| germanium | Ge30H34 | holds its shape | holds its shape | holds its shape | holds its shape | loses a piece |
| copper | Cu38 | loses its shape without heat | loses its shape without heat | loses its shape without heat | loses its shape without heat | loses its shape without heat |
| table salt | Na17Cl17 | loses its shape without heat | loses its shape without heat | loses its shape without heat | loses its shape without heat | loses its shape without heat |
| silicon | H50Si39 | holds its shape | holds its shape | holds its shape | holds its shape | holds its shape |
| silicon carbide | C20H44Si20 | holds its shape | holds its shape | holds its shape | holds its shape | holds its shape |
| silver | Ag40 | loses its shape without heat | loses its shape without heat | loses its shape without heat | loses its shape without heat | loses its shape without heat |
| magnesium oxide | Mg18O18 | bends but holds | bends but holds | bends but holds | rearranges | loses its order |
| germanium | Ge19H24 | holds its shape | holds its shape | holds its shape | holds its shape | holds its shape |
| silicon | H36Si29 | holds its shape | holds its shape | bends but holds | holds its shape | holds its shape |
| germanium | Ge30H36 | holds its shape | holds its shape | holds its shape | bends but holds | bends but holds |
| potassium bromide | K18Br18 | loses its shape without heat | loses its shape without heat | loses its shape without heat | loses its shape without heat | loses its shape without heat |
| table salt | Na16Cl16 | bends but holds | bends but holds | rearranges | loses its order | loses its order |
| diamond | C28H34 | holds its shape | holds its shape | holds its shape | holds its shape | holds its shape |
| calcium oxide | Ca16O16 | bends but holds | bends but holds | bends but holds | bends but holds | rearranges |
| table salt | Na17Cl17 | loses its shape without heat | loses its shape without heat | loses its shape without heat | loses its shape without heat | loses its shape without heat |
| copper | Cu36 | loses its shape without heat | loses its shape without heat | loses its shape without heat | loses its shape without heat | loses its shape without heat |
| lithium fluoride | Li16F16 | loses its shape without heat | loses its shape without heat | loses its shape without heat | loses its shape without heat | loses its shape without heat |
| germanium | Ge24H28 | holds its shape | holds its shape | holds its shape | holds its shape | holds its shape |
| diamond | C24H32 | holds its shape | holds its shape | holds its shape | holds its shape | holds its shape |
| calcium oxide | Ca16O16 | bends but holds | bends but holds | bends but holds | bends but holds | bends but holds |
| calcium oxide | Ca20O20 | bends but holds | bends but holds | rearranges | rearranges | loses its order and draws into a ball |
| magnesium oxide | Mg15O15 | loses its shape without heat | loses its shape without heat | loses its shape without heat | loses its shape without heat | loses its shape without heat |
| gold | Au44 | loses its shape without heat | loses its shape without heat | loses its shape without heat | loses its shape without heat | loses its shape without heat |
| silver | Ag40 | loses its shape without heat | loses its shape without heat | loses its shape without heat | loses its shape without heat | loses its shape without heat |
| potassium bromide | K20Br20 | loses its shape without heat | loses its shape without heat | loses its shape without heat | loses its shape without heat | loses its shape without heat |
| potassium bromide | K19Br19 | loses its shape without heat | loses its shape without heat | loses its shape without heat | loses its shape without heat | loses its shape without heat |
| silicon carbide | C15H32Si14 | holds its shape | holds its shape | holds its shape | holds its shape | holds its shape |
| calcium oxide | Ca16O16 | loses its shape without heat | loses its shape without heat | loses its shape without heat | loses its shape without heat | loses its shape without heat |
| diamond | C27H40 | holds its shape | holds its shape | holds its shape | holds its shape | bends but holds |
| magnesium oxide | Mg18O18 | bends but holds | bends but holds | bends but holds | rearranges | loses its order |
| silver | Ag36 | loses its shape without heat | loses its shape without heat | loses its shape without heat | loses its shape without heat | loses its shape without heat |
| silicon | H36Si28 | holds its shape | holds its shape | holds its shape | holds its shape | holds its shape |
| copper | Cu40 | loses its shape without heat | loses its shape without heat | loses its shape without heat | loses its shape without heat | loses its shape without heat |
| germanium | Ge32H48 | holds its shape | holds its shape | holds its shape | holds its shape | holds its shape |
| silicon carbide | C13H28Si10 | holds its shape | holds its shape | holds its shape | holds its shape | holds its shape |
| calcium oxide | Ca19O19 | holds its shape | holds its shape | holds its shape | holds its shape | rearranges |
| silicon carbide | C12H36Si14 | holds its shape | holds its shape | holds its shape | holds its shape | holds its shape |
| zinc oxide | Zn12O12 | loses its shape without heat | loses its shape without heat | loses its shape without heat | loses its shape without heat | loses its shape without heat |
| magnesium oxide | Mg18O18 | loses its shape without heat | loses its shape without heat | loses its shape without heat | loses its shape without heat | loses its shape without heat |
| germanium | Ge23H30 | holds its shape | holds its shape | holds its shape | holds its shape | holds its shape |

Six-legged bug cut from copper chloride, Cu20Cl20:

Root-mean-square spreads of the atoms along three axes (Å): as cut 4.7 × 4.0 × 2.0, relaxed 3.6 × 2.6 × 1.8

Energy released: 24.1 eV, ±2%